## Reaction thermochemistry, calculated (gas phase, 298.15 K, ±3 kJ/mol)

reaction: type, heat of reaction (kJ/mol)
CC(=O)OC(Cl)OC(=O)C(N)N + Cl → CC(=O)OCOC(=O)C(N)N + ClCl: reverse of the chlorination of a saturated carbon, 114
CC(CC(S)Cl)P(=O)(O)O + Cl → CC(CCS)P(=O)(O)O + ClCl: reverse of the chlorination of a saturated carbon, 119
C#Cc1cc(NCF)cc([N+](=O)[O-])c1 + O → C#Cc1cccc(NCF)c1 + O[N+](=O)[O-]: reverse of the nitration of the aromatic ring with nitric acid, 124
CC(C)(CCl)C1CCCCC1F + Cl → CC(C)(C)C1CCCCC1F + ClCl: reverse of the chlorination of a saturated carbon, 124